**Conformers (computed, gas phase, atoms numbered as in the SMILES, hydrogens last, ±0.1 kcal/mol)**

CO/C=C/c1ccccc1:

conformer: shape | ΔE (kcal/mol)
- 1: C1-O2-C3-C4 1°; C3-C4-C5-C6 -158° | 0.00
- 2: C1-O2-C3-C4 161°; C3-C4-C5-C6 -23° | 1.99

CO/C=C\c1ccccc1:

- 1: C1-O2-C3-C4 -170°; C3-C4-C5-C6 178° | 0.00
- 2: C1-O2-C3-C4 0°; C3-C4-C5-C6 91° | 4.24

CC[C@@H](O)C(=O)CO:

- 1: C1-C2-C3-O4 -64°; C2-C3-O4-H15 128°; C2-C3-C5-O6 -124°; C3-C5-C7-O8 176°; C5-C7-O8-H18 3°; hydrogen bond O4-H···O6 2.02 Å; hydrogen bond O8-H···O6 2.04 Å | 0.00
- 2: C1-C2-C3-O4 56°; C2-C3-O4-H15 131°; C2-C3-C5-O6 -127°; C3-C5-C7-O8 172°; C5-C7-O8-H18 7°; hydrogen bond O4-H···O6 2.01 Å; hydrogen bond O8-H···O6 2.04 Å | 0.23
- 3: C1-C2-C3-O4 176°; C2-C3-O4-H15 86°; C2-C3-C5-O6 -84°; C3-C5-C7-O8 -173°; C5-C7-O8-H18 -10°; hydrogen bond O4-H···O6 2.22 Å; hydrogen bond O8-H···O6 2.07 Å | 1.96

18
CC[C@@H](O)C(=O)CO conformer 1, 0.00 kcal/mol
C 1.82 -0.13 0.81
C 0.58 -1.00 0.93
C -0.72 -0.19 0.86
O -0.81 0.68 1.96
C -0.83 0.59 -0.43
O -1.00 1.79 -0.41
C -0.75 -0.14 -1.75
O -0.97 0.73 -2.83
H 2.72 -0.73 0.94
H 1.88 0.36 -0.16
H 1.82 0.64 1.58
H 0.57 -1.52 1.89
H 0.56 -1.77 0.16
H -1.57 -0.89 0.88
H -0.99 1.56 1.60
H 0.23 -0.61 -1.83
H -1.49 -0.94 -1.75
H -1.07 1.61 -2.44

18
CC[C@@H](O)C(=O)CO conformer 2, 0.23 kcal/mol
C -0.72 -1.65 -1.82
C -0.72 -0.49 -0.84
C 0.65 -0.29 -0.20
O 1.63 -0.12 -1.19
C 0.67 0.88 0.76
O 1.51 1.75 0.65
C -0.34 0.95 1.87
O -0.06 2.00 2.75
H -0.46 -2.58 -1.31
H 0.01 -1.48 -2.61
H -1.70 -1.78 -2.27
H -1.46 -0.66 -0.06
H -1.00 0.44 -1.36
H 0.88 -1.19 0.39
H 2.14 0.66 -0.93
H -1.33 1.08 1.42
H -0.36 -0.00 2.41
H 0.67 2.49 2.35

18
CC[C@@H](O)C(=O)CO conformer 3, 1.96 kcal/mol
C 1.50 -0.18 1.31
C 0.00 -0.35 1.54
C -0.80 -0.72 0.29
O -2.16 -0.93 0.61
C -0.70 0.39 -0.75
O -1.44 1.35 -0.68
C 0.30 0.27 -1.87
O 0.36 1.44 -2.63
H 1.72 0.69 0.70
H 1.93 -1.06 0.82
H 2.02 -0.05 2.26
H -0.42 0.57 1.95
H -0.18 -1.14 2.26
H -0.42 -1.65 -0.13
H -2.58 -0.06 0.60
H 1.28 0.02 -1.46
H -0.02 -0.59 -2.48
H -0.37 1.99 -2.34